Enthalpies of isomers, computed (gas phase, 298.15 K)

C4H7BrN2O (±0.18 kcal/mol)

isomer                   relative enthalpy (kcal/mol)
CC(=O)N[N@@]1C[C@H]1Br   1.5
CC(=O)N[N@@]1C[C@@H]1Br  0.0

C2H3NO3S (±0.3 kcal/mol)

isomer                       relative enthalpy (kcal/mol)
O=[N+]([O-])[C@@H]1O[C@H]1S  100.7
O=[N+]([O-])C(=S)CO          91.8
CS(=O)(=O)C#[N+][O-]         85.9
O=[N+]([O-])CC(O)=S          74.6
N#CCS(=O)(=O)O               17.0
O=CN(S)C(=O)O                0.0

C9H11N3O4 (±0.3 kcal/mol)

isomer                                           relative enthalpy (kcal/mol)
COC(=O)c1c[nH]c(C[C@@H]2C[C@H]2[N+](=O)[O-])n1   0.6
COC(=O)c1c[nH]c(C[C@@H]2C[C@@H]2[N+](=O)[O-])n1  0.0

C8H7F3O2 (±0.6 kcal/mol)

isomer                         relative enthalpy (kcal/mol)
C#CCCC(=O)/C=C/OC(F)(F)F       57.1
CC#CCC(=O)C(=O)CC(F)(F)F       46.0
C#CC/C(O)=C/C(=O)CC(F)(F)F     41.3
CC#C/C(O)=C/C(=O)CC(F)(F)F     39.0
C=C/C=C(/C(=O)C(C)=O)C(F)(F)F  35.1
C/C(=C\OC(F)(F)F)c1ccco1       25.7
O=C[C@@H](CC(F)(F)F)c1ccco1    19.5
O=C(Cc1ccco1)CC(F)(F)F         16.4
COc1ccccc1OC(F)(F)F            15.4
OCc1cccc(OC(F)(F)F)c1          7.5
OCc1ccc(OC(F)(F)F)cc1          7.2
Cc1cc(O)cc(OC(F)(F)F)c1        0.0

C8H10N6S (±0.7 kcal/mol)

isomer                            relative enthalpy (kcal/mol)
C[C@@H](c1nncs1)[C@H](N)c1cnnnc1  43.1
NC[C@@H](Nc1ccccn1)c1nnsn1        0.0

C15H22N2O (±0.3 kcal/mol)

isomer                                   relative enthalpy (kcal/mol)
CN(C)[C@@H]1CCC[C@H](NC(=O)c2ccccc2)C1   1.1
CN(C)[C@@H]1CCC[C@@H](NC(=O)c2ccccc2)C1  0.0